**Geometry and vibrations, calculated (isolated molecules, Å, at the energy minimum)**

**C=CC/C=C/C(=O)OCCc1ccccc1, C14H16O2**

Harmonic vibrations (cm^-1): 20, 22, 36, 44, 59, 93, 96, 125, 160, 170, 256, 302, 320, 350, 356, 377, 411, 446, 486, 509, 608, 629, 659, 712, 721, 733, 764, 796, 837, 862, 862, 900, 926, 935, 941, 972, 990, 1006, 1009, 1019, 1020, 1038, 1050, 1057, 1073, 1082, 1114, 1143, 1173, 1198, 1202, 1232, 1247, 1258, 1296, 1321, 1322, 1330, 1332, 1341, 1363, 1365, 1422, 1457, 1481, 1488, 1492, 1506, 1534, 1633, 1655, 1689, 1710, 1775, 3033, 3057, 3080, 3082, 3109, 3143, 3144, 3156, 3164, 3169, 3170, 3186, 3193, 3195, 3207, 3239
Zero-point energy: 7.269 eV
Entropy at 298.15 K (vibrations below 60 cm^-1 counted as 60): 537.9 J/(mol K)
Rotational constants (GHz): 2.273, 0.145, 0.139

32
C=CC/C=C/C(=O)OCCc1ccccc1
C -4.6567 1.9502 4.6561
C -3.8751 0.9490 4.2572
C -3.9579 0.3044 2.9026
C -2.7053 0.5331 2.1153
C -1.9034 -0.4360 1.6706
C -0.6833 -0.1056 0.9061
O -0.2994 1.0079 0.6405
O -0.0385 -1.2279 0.5343
C 1.1597 -1.0211 -0.2302
C 0.8435 -0.7597 -1.6948
C 2.1146 -0.5228 -2.4624
C 2.7383 -1.5550 -3.1609
C 3.9395 -1.3374 -3.8285
C 4.5337 -0.0811 -3.8010
C 3.9199 0.9558 -3.1054
C 2.7198 0.7347 -2.4407
H -4.5510 2.3903 5.6366
H -5.4242 2.3535 4.0085
H -3.1090 0.5682 4.9235
H -4.1315 -0.7683 3.0054
H -4.8066 0.7292 2.3620
H -2.4273 1.5608 1.9078
H -2.1130 -1.4830 1.8421
H 1.7301 -1.9392 -0.1141
H 1.7171 -0.1883 0.1941
H 0.3033 -1.6147 -2.1022
H 0.1969 0.1147 -1.7592
H 2.2761 -2.5338 -3.1883
H 4.4083 -2.1467 -4.3706
H 5.4661 0.0901 -4.3199
H 4.3745 1.9364 -3.0831
H 2.2409 1.5425 -1.9015

**CC(C)CC(=O)N(C)CN(C)C, C9H20N2O**

Harmonic vibrations (cm^-1): 29, 51, 64, 72, 85, 122, 153, 182, 231, 252, 255, 264, 285, 309, 321, 356, 376, 397, 413, 453, 466, 494, 590, 696, 836, 854, 871, 913, 934, 968, 983, 999, 1044, 1051, 1072, 1116, 1124, 1134, 1153, 1164, 1194, 1207, 1234, 1269, 1295, 1312, 1322, 1326, 1370, 1392, 1405, 1420, 1420, 1434, 1441, 1465, 1473, 1481, 1493, 1495, 1500, 1502, 1507, 1511, 1511, 1518, 1520, 1521, 1526, 1716, 2936, 2942, 3005, 3021, 3023, 3027, 3032, 3050, 3066, 3078, 3084, 3085, 3092, 3103, 3108, 3121, 3126, 3126, 3132, 3172
Zero-point energy: 7.888 eV
Entropy at 298.15 K (vibrations below 60 cm^-1 counted as 60): 510.8 J/(mol K)
Rotational constants (GHz): 1.315, 0.532, 0.442

32
CC(C)CC(=O)N(C)CN(C)C
C -2.2470 -0.9722 -1.8522
C -1.6118 0.3829 -2.1373
C -2.6666 1.4819 -2.1285
C -0.5290 0.6982 -1.1115
C 0.6838 -0.2096 -1.2476
O 0.8912 -0.8290 -2.2801
N 1.5398 -0.3085 -0.1879
C 2.7114 -1.1569 -0.3289
C 1.4849 0.4917 1.0078
N 1.2419 -0.3201 2.1881
C -0.1047 -0.8624 2.1938
C 1.4818 0.4608 3.3872
H -2.7117 -0.9727 -0.8627
H -1.5064 -1.7687 -1.8907
H -3.0240 -1.1961 -2.5830
H -1.1389 0.3427 -3.1189
H -3.1416 1.5534 -1.1474
H -3.4482 1.2747 -2.8593
H -2.2340 2.4550 -2.3630
H -0.1853 1.7295 -1.2380
H -0.9572 0.6323 -0.1098
H 2.9856 -1.5228 0.6568
H 3.5464 -0.6019 -0.7617
H 2.4751 -1.9870 -0.9851
H 0.7320 1.2785 0.8883
H 2.4519 0.9818 1.1492
H -0.8708 -0.0742 2.2691
H -0.2195 -1.5315 3.0444
H -0.2781 -1.4315 1.2827
H 2.5081 0.8251 3.3919
H 1.3367 -0.1684 4.2630
H 0.8045 1.3251 3.4712